Calculated deprotonation enthalpy by substituent (gas phase, 298.15 K, machine-learned potential, ±0.5 kcal/mol)

substituent: molecule, product, deprotonation enthalpy (kcal/mol)
- nitro: CC(C)C(C)(C)C[N+](=O)[O-], CC(C)C(C)(C)[CH-][N+](=O)[O-], 354.6
- formyl: CC(C)C(C)(C)CC=O, CC(C)C(C)(C)[CH-]C=O, 360.1
- acetyl: CC(=O)CC(C)(C)C(C)C, CC(=O)[CH-]C(C)(C)C(C)C, 362.5
- methylsulfonyl: CC(C)C(C)(C)CS(C)(=O)=O, CC(C)C(C)(C)[CH-]S(C)(=O)=O, 366.0
- carboxy: CC(C)C(C)(C)CC(=O)O, CC(C)C(C)(C)[CH-]C(=O)O, 366.1
- methoxycarbonyl: COC(=O)CC(C)(C)C(C)C, COC(=O)[CH-]C(C)(C)C(C)C, 368.3
- cyano: CC(C)C(C)(C)CC#N, CC(C)C(C)(C)[CH-]C#N, 371.8
- carbamoyl: CC(C)C(C)(C)CC(N)=O, CC(C)C(C)(C)[CH-]C(N)=O, 371.9

- cyano: N#CNC(=O)NB(O)O, N#C[N-]C(=O)NB(O)O, 319.1
- trifluoromethyl: O=C(NB(O)O)NC(F)(F)F, O=C([N-]C(F)(F)F)NB(O)O, 326.6
- fluoro: O=C(NF)NB(O)O, O=C([N-]F)NB(O)O, 331.7
- methoxy: CONC(=O)NB(O)O, CO[N-]C(=O)NB(O)O, 343.1
- aminomethyl: NCNC(=O)NB(O)O, NC[N-]C(=O)NB(O)O, 344.5
- isopropyl: CC(C)NC(=O)NB(O)O, CC(C)[N-]C(=O)NB(O)O, 346.9
- H: NC(=O)NB(O)O, [NH-]C(=O)NB(O)O, 348.1